Computed geometry and vibrations of C=C/C=C(/C(N)=O)C(=O)c1ccc([N+](=O)[O-])cc1, C12H10N2O4 (gas phase, Å, at the energy minimum)

28
C12H10N2O4
C -3.551 0.270 -0.652
C -2.236 0.526 -0.678
C -1.441 0.254 -1.860
C -0.115 0.442 -2.022
C 0.431 0.175 -3.404
N 1.644 0.710 -3.674
O -0.192 -0.504 -4.200
C 0.779 0.959 -0.949
O 1.546 1.885 -1.157
C 0.771 0.297 0.392
C 1.292 1.007 1.476
C 1.337 0.428 2.734
C 0.871 -0.872 2.876
N 0.916 -1.495 4.209
O 0.480 -2.631 4.315
O 1.386 -0.836 5.123
C 0.367 -1.607 1.817
C 0.313 -1.009 0.565
H -4.148 0.479 0.223
H -4.051 -0.154 -1.513
H -1.759 0.958 0.191
H -1.972 -0.104 -2.735
H 2.022 1.421 -3.072
H 1.980 0.612 -4.615
H 1.657 2.011 1.316
H 1.724 0.954 3.592
H 0.026 -2.617 1.980
H -0.078 -1.561 -0.277

Harmonic vibrations (cm^-1): 27, 36, 54, 61, 69, 88, 121, 153, 189, 212, 235, 259, 293, 332, 357, 384, 400, 418, 432, 451, 489, 521, 550, 604, 627, 636, 672, 690, 709, 730, 755, 777, 808, 860, 861, 885, 920, 954, 974, 976, 998, 1008, 1025, 1033, 1095, 1119, 1127, 1132, 1193, 1215, 1261, 1322, 1331, 1344, 1359, 1382, 1389, 1436, 1458, 1527, 1588, 1616, 1624, 1645, 1651, 1674, 1703, 1757, 3151, 3159, 3184, 3208, 3212, 3237, 3238, 3250, 3572, 3716
Zero-point energy: 129.4 kcal/mol
Entropy at 298.15 K (vibrations below 60 cm^-1 counted as 60): 545.3 J/(mol K)
Rotational constants (GHz): 0.791, 0.215, 0.194